**Computed conformers (gas phase, atoms numbered as in the SMILES, hydrogens last, ±0.1 kcal/mol)**

CS[C@H](c1ccccc1)c1ccc(C#N)cc1

conformer	shape	relative energy (kcal/mol)
1	C1-S2-C3-C4 -60°; S2-C3-C4-C5 149°; S2-C3-C10-C11 75°	0.00
2	C1-S2-C3-C4 -177°; S2-C3-C4-C5 135°; S2-C3-C10-C11 -131°	0.35
3	C1-S2-C3-C4 54°; S2-C3-C4-C5 80°; S2-C3-C10-C11 0°	0.73
4	C1-S2-C3-C4 75°; S2-C3-C4-C5 2°; S2-C3-C10-C11 -80°	0.80
5	C1-S2-C3-C4 72°; S2-C3-C4-C5 7°; S2-C3-C10-C11 94°	0.83

F[C@H]1CC[C@H](Cl)[C@H](Br)C1

conformer	shape	relative energy (kcal/mol)
1	F1 on C2 axial; Cl6 on C5 axial; Br8 on C7 equatorial	0.00
2	F1 on C2 equatorial; Cl6 on C5 equatorial; Br8 on C7 axial	1.41
3	differs in other angles	7.33

18
F[C@H]1CC[C@H](Cl)[C@H](Br)C1 conformer 1, 0.00 kcal/mol
F -1.1055 1.8596 0.6242
C 0.2097 1.3901 0.5052
C 0.3825 0.2198 1.4494
C -0.4761 -0.9673 1.0282
C -0.2151 -1.3743 -0.4183
Cl 1.4516 -2.0211 -0.5736
C -0.4336 -0.1725 -1.3213
Br -0.1953 -0.6264 -3.1966
C 0.4402 1.0097 -0.9468
H 0.8585 2.2193 0.7862
H 0.1251 0.5353 2.4597
H 1.4353 -0.0661 1.4491
H -1.5326 -0.7032 1.1108
H -0.2972 -1.8216 1.6787
H -0.8666 -2.1900 -0.7189
H -1.4842 0.1014 -1.2421
H 0.2135 1.8584 -1.5893
H 1.4899 0.7487 -1.0846

18
F[C@H]1CC[C@H](Cl)[C@H](Br)C1 conformer 2, 1.41 kcal/mol
F 0.4668 1.2759 -2.4105
C -0.0053 0.4334 -1.4079
C 1.1436 -0.3975 -0.8805
C 0.6935 -1.2583 0.3004
C 0.0916 -0.3763 1.3784
Cl -0.3612 -1.3323 2.8132
C -1.0709 0.4626 0.8709
Br -2.6026 -0.6481 0.3706
C -0.6228 1.2941 -0.3234
H -0.7639 -0.2049 -1.8618
H 1.9408 0.2817 -0.5682
H 1.5404 -1.0235 -1.6785
H 1.5369 -1.8070 0.7151
H -0.0513 -1.9900 -0.0150
H 0.8446 0.3304 1.7328
H -1.4567 1.0918 1.6669
H 0.1355 2.0038 0.0203
H -1.4591 1.8642 -0.7228

18
F[C@H]1CC[C@H](Cl)[C@H](Br)C1 conformer 3, 7.33 kcal/mol
F 1.8624 -0.9026 1.7967
C 1.1417 -0.5989 0.6443
C -0.2119 -1.2675 0.7230
C -1.0355 -1.0059 -0.5474
C -0.7743 0.3783 -1.1613
Cl 0.4677 0.2789 -2.4550
C -0.3242 1.3231 -0.0655
Br -0.2800 3.1706 -0.6666
C 1.0178 0.9222 0.5373
H 1.7150 -0.9967 -0.1924
H -0.7294 -0.8768 1.6014
H -0.0830 -2.3370 0.8770
H -2.0962 -1.0717 -0.3039
H -0.8330 -1.7623 -1.3023
H -1.6616 0.7611 -1.6555
H -1.1040 1.3160 0.6948
H 1.8287 1.3267 -0.0634
H 1.1000 1.3425 1.5387

F[C@H]1CC[C@@H](Cl)[C@H](Br)C1

conformer	shape	relative energy (kcal/mol)
1	F1 on C2 equatorial; Cl6 on C5 axial; Br8 on C7 axial	0.00
2	F1 on C2 axial; Cl6 on C5 equatorial; Br8 on C7 equatorial	0.87
3	differs in other angles	5.99
4	differs in other angles	7.40

18
F[C@H]1CC[C@@H](Cl)[C@H](Br)C1 conformer 1, 0.00 kcal/mol
F 0.5633 1.2628 -2.3748
C 0.3182 0.9750 -1.0355
C -1.0959 0.4601 -0.8869
C -1.3650 0.0776 0.5657
C -0.3584 -0.9339 1.0890
Cl -0.5965 -2.5240 0.2725
C 1.0844 -0.5149 0.8417
Br 1.5121 0.9228 2.1123
C 1.3351 -0.0532 -0.5835
H 0.4464 1.9085 -0.4846
H -1.8012 1.2230 -1.2122
H -1.2204 -0.4086 -1.5352
H -2.3696 -0.3258 0.6779
H -1.2947 0.9625 1.2025
H -0.5131 -1.1336 2.1450
H 1.7620 -1.3147 1.1209
H 1.2487 -0.9255 -1.2357
H 2.3445 0.3418 -0.6791

18
F[C@H]1CC[C@@H](Cl)[C@H](Br)C1 conformer 2, 0.87 kcal/mol
F 1.5976 -0.9351 -1.2705
C 0.4774 -1.3396 -0.5384
C 0.7138 -1.0058 0.9178
C 0.7999 0.5024 1.1229
C -0.4520 1.1979 0.6034
Cl -0.2844 2.9567 0.8621
C -0.6577 0.8791 -0.8658
Br -2.2977 1.6868 -1.5379
C -0.7384 -0.6247 -1.0936
H 0.3823 -2.4155 -0.6863
H -0.1098 -1.4239 1.5015
H 1.6311 -1.4865 1.2556
H 1.6651 0.8993 0.5912
H 0.9268 0.7424 2.1770
H -1.3311 0.8921 1.1708
H 0.1424 1.3226 -1.4534
H -0.8371 -0.8291 -2.1582
H -1.6282 -1.0190 -0.5981

18
F[C@H]1CC[C@@H](Cl)[C@H](Br)C1 conformer 3, 5.99 kcal/mol
F 0.0945 2.2612 -1.2734
C 0.2486 1.4934 -0.1161
C -1.1038 0.9113 0.2726
C -1.3062 -0.4631 -0.3525
C -0.2877 -1.4539 0.2049
Cl -0.1103 -2.8241 -0.9453
C 1.0956 -0.8226 0.4170
Br 1.3394 -0.3796 2.3190
C 1.2823 0.4176 -0.4301
H 0.6094 2.1723 0.6541
H -1.1685 0.8456 1.3588
H -1.8748 1.6046 -0.0593
H -2.3109 -0.8407 -0.1738
H -1.1787 -0.3922 -1.4333
H -0.6362 -1.9022 1.1298
H 1.8733 -1.5540 0.2325
H 2.2924 0.8077 -0.3325
H 1.1415 0.1186 -1.4724

18
F[C@H]1CC[C@@H](Cl)[C@H](Br)C1 conformer 4, 7.40 kcal/mol
F -2.7068 0.4975 -0.1456
C -1.4108 0.0130 -0.2793
C -0.5562 1.0636 -0.9807
C 0.9176 0.9748 -0.5539
C 1.2814 -0.4728 -0.2679
Cl 3.0376 -0.6468 0.0033
C 0.5114 -0.9826 0.9513
Br 0.3081 -2.9220 0.8187
C -0.8538 -0.3075 1.0880
H -1.4846 -0.9019 -0.8703
H -0.9594 2.0406 -0.7164
H -0.6481 0.9544 -2.0605
H 1.1029 1.5659 0.3439
H 1.5678 1.3662 -1.3328
H 1.0601 -1.0907 -1.1360
H 1.1045 -0.8352 1.8482
H -1.5392 -0.9408 1.6450
H -0.7323 0.6245 1.6450

c1sc2c(c1OCC1CC1)CCNCC2

conformer	shape	relative energy (kcal/mol)
1	C4-C5-O6-C7 180°; C5-O6-C7-C8 -178°; O6-C7-C8-C9 -152°	0.00
2	C4-C5-O6-C7 -177°; C5-O6-C7-C8 76°; O6-C7-C8-C9 76°	0.91
3	C4-C5-O6-C7 -179°; C5-O6-C7-C8 -79°; O6-C7-C8-C9 -150°	0.92
4	C4-C5-O6-C7 107°; C5-O6-C7-C8 -71°; O6-C7-C8-C9 86°	2.12
5	C4-C5-O6-C7 -180°; C5-O6-C7-C8 -179°; O6-C7-C8-C9 -82°	2.83